**Bond dissociation enthalpies of CSc1cnoc1NC(=O)c1cc(C)cc2nncnc12, calculated (isolated molecules, 298.15 K, ±0.7 kcal/mol)**

bond,radicals formed,bond dissociation enthalpy (kcal/mol)
C-S,[CH3] + Cc1cc(C(=O)Nc2oncc2[S])c2ncnnc2c1,62.2
C-N,CSc1cnoc1[NH] + Cc1cc([C]=O)c2ncnnc2c1,77.8
C-H,[CH2]c1cc(C(=O)Nc2oncc2SC)c2ncnnc2c1 + [H],89.7
C-S,C[S] + Cc1cc(C(=O)Nc2[c]cno2)c2ncnnc2c1,92.7
N-H,CSc1cnoc1[N]C(=O)c1cc(C)cc2nncnc12 + [H],93.4
C-H,[CH2]Sc1cnoc1NC(=O)c1cc(C)cc2nncnc12 + [H],96.1
C-C,CSc1cnoc1NC(=O)c1c[c]cc2nncnc12 + [CH3],105.5
C-C,CSc1cnoc1N[C]=O + Cc1c[c]c2ncnnc2c1,107.7
C-H,CSc1cnoc1NC(=O)c1cc(C)cc2nn[c]nc12 + [H],111.3
C-H,CSc1cnoc1NC(=O)c1[c]c(C)cc2nncnc12 + [H],114.9
C-H,CSc1cnoc1NC(=O)c1cc(C)[c]c2nncnc12 + [H],115.7
C-H,CSc1[c]noc1NC(=O)c1cc(C)cc2nncnc12 + [H],116.6
C-N,CSc1[c]onc1 + Cc1cc(C([NH])=O)c2ncnnc2c1,121.5